Computed positions (Å), relaxed molecules. Atoms in the order of the SMILES, hydrogens last

C/C(=C/[SiH3])C(F)(F)F:

atom x y z
C1 -1.628 0.710 -1.090
C2 -0.427 0.164 -0.377
C3 -0.183 0.324 0.930
Si4 1.243 -0.266 1.991
C5 0.506 -0.602 -1.272
F6 1.580 -1.077 -0.635
F7 -0.113 -1.650 -1.833
F8 0.951 0.167 -2.276
H9 -2.266 1.244 -0.391
H10 -2.203 -0.093 -1.550
H11 -1.327 1.393 -1.883
H12 -0.940 0.896 1.459
H13 2.522 0.316 1.555
H14 1.339 -1.735 2.017
H15 0.948 0.212 3.356

C2=C3 Z: C5 and Si4 on the same side

C=CCN(OC)C(=O)O:

atom x y z
C1 -0.482 1.877 -2.050
C2 -0.826 0.711 -1.510
C3 -1.152 0.541 -0.062
N4 -0.229 -0.387 0.576
O5 1.029 0.194 0.769
C6 2.011 -0.535 0.041
C7 -0.687 -1.168 1.611
O8 -1.847 -1.466 1.772
O9 0.316 -1.632 2.376
H10 -0.408 2.770 -1.445
H11 -0.271 1.971 -3.105
H12 -0.888 -0.181 -2.124
H13 -1.112 1.502 0.455
H14 -2.143 0.110 0.070
H15 2.103 -1.546 0.432
H16 2.939 0.008 0.195
H17 1.761 -0.558 -1.018
H18 -0.113 -2.210 3.018

C#CC/C(=N\C)C(C)(C)C:

atom x y z
C1 -2.621 -1.564 -1.620
C2 -1.977 -1.290 -0.638
C3 -1.178 -0.947 0.538
C4 0.212 -0.448 0.152
N5 1.163 -1.223 -0.180
C6 0.924 -2.659 -0.206
C7 0.444 1.055 0.190
C8 1.813 1.404 -0.383
C9 0.381 1.529 1.647
C10 -0.639 1.765 -0.629
H11 -3.192 -1.806 -2.481
H12 -1.707 -0.191 1.115
H13 -1.083 -1.828 1.175
H14 0.076 -2.920 -0.841
H15 0.728 -3.044 0.799
H16 1.812 -3.155 -0.587
H17 2.608 0.920 0.179
H18 1.954 2.485 -0.340
H19 1.896 1.078 -1.418
H20 1.157 1.047 2.243
H21 -0.586 1.323 2.108
H22 0.540 2.608 1.688
H23 -0.621 1.433 -1.667
H24 -1.640 1.587 -0.236
H25 -0.461 2.841 -0.609

C4=N5 E: C7 and C6 on opposite sides

C=C(C)CC(=O)OCOC(F)(F)F:

atom x y z
C1 -0.882 0.834 3.114
C2 0.165 0.804 2.289
C3 1.565 0.568 2.766
C4 -0.014 1.037 0.817
C5 0.337 -0.157 -0.030
O6 0.594 -1.263 0.350
O7 0.316 0.193 -1.352
C8 0.527 -0.862 -2.254
O9 -0.670 -1.587 -2.477
C10 -1.470 -1.108 -3.447
F11 -2.545 -1.870 -3.502
F12 -0.874 -1.130 -4.644
F13 -1.850 0.151 -3.231
H14 -0.760 0.684 4.177
H15 -1.885 1.005 2.746
H16 1.972 -0.337 2.319
H17 2.214 1.398 2.478
H18 1.597 0.467 3.848
H19 0.601 1.871 0.471
H20 -1.047 1.297 0.581
H21 0.882 -0.413 -3.175
H22 1.226 -1.582 -1.846